Electron affinities of radicals (calculated, gas phase, 298.15 K, machine-learned potential, ±0.5 kcal/mol)

radical,anion,electron affinity (kcal/mol)
CCC=CC(=O)[CH]CN,CCC=CC(=O)[CH-]CN,46.8
CCC=CC(=O)CC[NH],CCC=CC(=O)CC[NH-],26.1
CSC1CN([S])CCO1,CSC1CN([S-])CCO1,36.8
[CH2]C(=O)CCC(S)CN,[CH2-]C(=O)CCC(S)CN,51.9
CC(=O)[CH]CC(S)CN,CC(=O)[CH-]CC(S)CN,49.7
CC(=O)CCC([S])CN,CC(=O)CCC([S-])CN,60.1